Calculated proton affinities (gas phase, 298.15 K, ±2 kJ/mol)

O=CCNC(=O)CC=O

ion formed	atom	proton affinity (kJ/mol)
O=CCNC(=[OH+])CC=O	O	894

CSc1cc(CO)no1

ion formed	atom	proton affinity (kJ/mol)
CSc1cc(CO)[nH+]o1	N	905
CSc1cc(C[OH2+])no1	O	807
C[SH+]c1cc(CO)no1	S	789

O=C1CCC(F)CC1F

ion formed	atom	proton affinity (kJ/mol)
[OH+]=C1CCC(F)CC1F	O	818

CCC=CC(=O)N=[N+]=[N-]

ion formed	atom	proton affinity (kJ/mol)
CCC=CC(=[OH+])N=[N+]=[N-]	O	840

ClCN1C=CNC=C1

ion formed	atom	proton affinity (kJ/mol)
ClC[NH+]1C=CNC=C1	N	905
ClCN1C=C[NH2+]C=C1	N	894

COC1(C(N)=O)CC1

ion formed	atom	proton affinity (kJ/mol)
COC1(C(N)=[OH+])CC1	O	884